Conformers (computed, isolated molecules, atoms numbered as in the SMILES, hydrogens last, machine-learned potential, ±0.004 eV)

CC[C@H](O)CC(C)=O

conformer: shape | energy above the lowest (eV)
1: C1-C2-C3-O4 -62°; C2-C3-O4-H15 175°; C2-C3-C5-C6 -179°; C3-C5-C6-C7 174°; hydrogen bond O4-H···O8 2.09 Å | 0.000
2: C1-C2-C3-O4 61°; C2-C3-O4-H15 173°; C2-C3-C5-C6 -176°; C3-C5-C6-C7 172°; hydrogen bond O4-H···O8 2.09 Å | 0.032
3: C1-C2-C3-O4 -59°; C2-C3-O4-H15 -68°; C2-C3-C5-C6 67°; C3-C5-C6-C7 -165°; hydrogen bond O4-H···O8 2.04 Å | 0.055
4: C1-C2-C3-O4 -63°; C2-C3-O4-H15 60°; C2-C3-C5-C6 -71°; C3-C5-C6-C7 170° | 0.124
5: C1-C2-C3-O4 68°; C2-C3-O4-H15 -85°; C2-C3-C5-C6 76°; C3-C5-C6-C7 -153°; hydrogen bond O4-H···O8 1.92 Å | 0.133

CCCC(=O)C[C@H](O)c1ccc([N+](=O)[O-])cc1

1: C1-C2-C3-C4 70°; C2-C3-C4-O5 17°; C3-C4-C6-C7 -168°; C4-C6-C7-O8 -61°; C6-C7-O8-H28 61°; hydrogen bond O8-H···O5 2.02 Å | 0.000
2: C1-C2-C3-C4 -180°; C2-C3-C4-O5 3°; C3-C4-C6-C7 -170°; C4-C6-C7-O8 -62°; C6-C7-O8-H28 61°; hydrogen bond O8-H···O5 2.04 Å | 0.004
3: C1-C2-C3-C4 -70°; C2-C3-C4-O5 -13°; C3-C4-C6-C7 -177°; C4-C6-C7-O8 -62°; C6-C7-O8-H28 63°; hydrogen bond O8-H···O5 2.08 Å | 0.008
4: C1-C2-C3-C4 -179°; C2-C3-C4-O5 -90°; C3-C4-C6-C7 -167°; C4-C6-C7-O8 -62°; C6-C7-O8-H28 61°; hydrogen bond O8-H···O5 2.04 Å | 0.030
5: C1-C2-C3-C4 57°; C2-C3-C4-O5 -111°; C3-C4-C6-C7 -171°; C4-C6-C7-O8 -62°; C6-C7-O8-H28 62°; hydrogen bond O8-H···O5 2.04 Å | 0.036